Bond dissociation enthalpies (calculated, gas phase, 298.15 K, some bonds left out, machine-learned potential, ±2 kJ/mol)

CC(C)(C)CC=C=CC(F)(F)F:

{"bond": "C-C", "radicals_formed": "methyl radical, [CH3] + C[C](C)CC=C=CC(F)(F)F", "bond_dissociation_enthalpy_kj_per_mol": 366.3}
{"bond": "C-C", "radicals_formed": "tert-butyl radical, C[C](C)C + [CH2]C=C=CC(F)(F)F", "bond_dissociation_enthalpy_kj_per_mol": 315.1}
{"bond": "C-C", "radicals_formed": "[CH2]C(C)(C)C + [CH]=C=CC(F)(F)F", "bond_dissociation_enthalpy_kj_per_mol": 345.8}
{"bond": "C-C", "radicals_formed": "[CH]=C=CCC(C)(C)C + F[C](F)F", "bond_dissociation_enthalpy_kj_per_mol": 366.4}
{"bond": "C-F", "radicals_formed": "CC(C)(C)CC=C=C[C](F)F + fluorine atom, [F]", "bond_dissociation_enthalpy_kj_per_mol": 502.0}
{"bond": "C-H", "radicals_formed": "[CH2]C(C)(C)CC=C=CC(F)(F)F + hydrogen atom, [H]", "bond_dissociation_enthalpy_kj_per_mol": 429.8}
{"bond": "C-H", "radicals_formed": "CC(C)(C)[CH]C=C=CC(F)(F)F + hydrogen atom, [H]", "bond_dissociation_enthalpy_kj_per_mol": 369.2}
{"bond": "C-H", "radicals_formed": "CC(C)(C)C[C]=C=CC(F)(F)F + hydrogen atom, [H]", "bond_dissociation_enthalpy_kj_per_mol": 365.9}
{"bond": "C-H", "radicals_formed": "CC(C)(C)CC=C=[C]C(F)(F)F + hydrogen atom, [H]", "bond_dissociation_enthalpy_kj_per_mol": 397.6}

CC(=[N+]=[N-])[Si](C)(C)C:

{"bond": "C-C", "radicals_formed": "methyl radical, [CH3] + C[Si](C)(C)[C]=[N+]=[N-]", "bond_dissociation_enthalpy_kj_per_mol": 341.9}
{"bond": "C-Si", "radicals_formed": "CC(=[N+]=[N-])[Si](C)C + methyl radical, [CH3]", "bond_dissociation_enthalpy_kj_per_mol": 373.0}
{"bond": "C-H", "radicals_formed": "[CH2]C(=[N+]=[N-])[Si](C)(C)C + hydrogen atom, [H]", "bond_dissociation_enthalpy_kj_per_mol": 352.1}
{"bond": "C-H", "radicals_formed": "[CH2][Si](C)(C)C(C)=[N+]=[N-] + hydrogen atom, [H]", "bond_dissociation_enthalpy_kj_per_mol": 418.9}

C=CC(CO)SC=COC:

{"bond": "C-C", "radicals_formed": "vinyl radical, [CH]=C + COC=CS[CH]CO", "bond_dissociation_enthalpy_kj_per_mol": 396.3}
{"bond": "C-C", "radicals_formed": "C=C[CH]SC=COC + [CH2]O", "bond_dissociation_enthalpy_kj_per_mol": 288.6}
{"bond": "C-O", "radicals_formed": "[CH2]C(C=C)SC=COC + hydroxyl radical, [OH]", "bond_dissociation_enthalpy_kj_per_mol": 391.8}
{"bond": "C-S", "radicals_formed": "C=C[CH]CO + COC=C[S]", "bond_dissociation_enthalpy_kj_per_mol": 210.4}
{"bond": "C-S", "radicals_formed": "C=CC([S])CO + [CH]=COC", "bond_dissociation_enthalpy_kj_per_mol": 362.9}
{"bond": "C-O", "radicals_formed": "[CH]=CSC(C=C)CO + methoxy radical, C[O]", "bond_dissociation_enthalpy_kj_per_mol": 416.9}
{"bond": "C-O", "radicals_formed": "C=CC(CO)SC=C[O] + methyl radical, [CH3]", "bond_dissociation_enthalpy_kj_per_mol": 232.4}
{"bond": "C-H", "radicals_formed": "[CH]=CC(CO)SC=COC + hydrogen atom, [H]", "bond_dissociation_enthalpy_kj_per_mol": 465.5}
{"bond": "C-H", "radicals_formed": "C=[C]C(CO)SC=COC + hydrogen atom, [H]", "bond_dissociation_enthalpy_kj_per_mol": 453.5}
{"bond": "C-H", "radicals_formed": "C=C[C](CO)SC=COC + hydrogen atom, [H]", "bond_dissociation_enthalpy_kj_per_mol": 354.1}
{"bond": "C-H", "radicals_formed": "C=CC([CH]O)SC=COC + hydrogen atom, [H]", "bond_dissociation_enthalpy_kj_per_mol": 392.4}
{"bond": "O-H", "radicals_formed": "C=CC(C[O])SC=COC + hydrogen atom, [H]", "bond_dissociation_enthalpy_kj_per_mol": 443.6}
{"bond": "C-H", "radicals_formed": "C=CC(CO)S[C]=COC + hydrogen atom, [H]", "bond_dissociation_enthalpy_kj_per_mol": 427.1}
{"bond": "C-H", "radicals_formed": "C=CC(CO)SC=[C]OC + hydrogen atom, [H]", "bond_dissociation_enthalpy_kj_per_mol": 448.2}
{"bond": "C-H", "radicals_formed": "[CH2]OC=CSC(C=C)CO + hydrogen atom, [H]", "bond_dissociation_enthalpy_kj_per_mol": 411.0}

CC(=O)Oc1cscc1C:

{"bond": "C-C", "radicals_formed": "methyl radical, [CH3] + Cc1cscc1O[C]=O", "bond_dissociation_enthalpy_kj_per_mol": 393.2}
{"bond": "C-O", "radicals_formed": "acetyl radical, C[C]=O + Cc1cscc1[O]", "bond_dissociation_enthalpy_kj_per_mol": 297.7}
{"bond": "C-O", "radicals_formed": "CC([O])=O + Cc1[c]csc1", "bond_dissociation_enthalpy_kj_per_mol": 424.2}
{"bond": "C-C", "radicals_formed": "CC(=O)Oc1[c]csc1 + methyl radical, [CH3]", "bond_dissociation_enthalpy_kj_per_mol": 451.7}
{"bond": "C-H", "radicals_formed": "[CH2]C(=O)Oc1cscc1C + hydrogen atom, [H]", "bond_dissociation_enthalpy_kj_per_mol": 410.5}
{"bond": "C-H", "radicals_formed": "CC(=O)Oc1[c]scc1C + hydrogen atom, [H]", "bond_dissociation_enthalpy_kj_per_mol": 493.1}
{"bond": "C-H", "radicals_formed": "CC(=O)Oc1cs[c]c1C + hydrogen atom, [H]", "bond_dissociation_enthalpy_kj_per_mol": 493.4}
{"bond": "C-H", "radicals_formed": "[CH2]c1cscc1OC(C)=O + hydrogen atom, [H]", "bond_dissociation_enthalpy_kj_per_mol": 377.6}